Relaxed molecules, calculated positions (Å). Atoms in the order of the SMILES, hydrogens last

CC(=O)C[C@@H](S)c1ccccc1

24
CC(=O)C[C@@H](S)c1ccccc1
C 1.623 -1.420 -3.279
C 1.391 -0.213 -2.411
O 1.814 0.883 -2.709
C 0.604 -0.449 -1.139
C 0.163 0.826 -0.436
S -1.101 1.736 -1.393
C -0.413 0.537 0.927
C 0.208 1.038 2.069
C -0.303 0.761 3.333
C -1.447 -0.017 3.466
C -2.076 -0.517 2.330
C -1.562 -0.242 1.069
H 0.678 -1.706 -3.744
H 1.959 -2.266 -2.682
H 2.351 -1.188 -4.051
H 1.251 -1.030 -0.471
H -0.254 -1.087 -1.363
H 1.021 1.487 -0.329
H -0.303 2.026 -2.427
H 1.093 1.651 1.967
H 0.189 1.157 4.210
H -1.848 -0.230 4.447
H -2.970 -1.117 2.426
H -2.065 -0.623 0.189

Bonds of each atom but hydrogen, with their lengths:
C1: C2 1.505, H13 1.091, H14 1.089, H15 1.086
C2: C1 1.505, O3 1.212, C4 1.514
O3: C2 1.212
C4: C2 1.514, C5 1.521, H16 1.097, H17 1.092
C5: C4 1.521, S6 1.828, C7 1.508, H18 1.088
S6: C5 1.828, H19 1.338
C7: C5 1.508, C8 1.393, C12 1.395
C8: C7 1.393, C9 1.391, H20 1.081
C9: C8 1.391, C10 1.390, H21 1.081
C10: C9 1.390, C11 1.391, H22 1.081
C11: C10 1.391, C12 1.389, H23 1.081
C12: C7 1.395, C11 1.389, H24 1.083

C/C=C(/c1ccc([N+](=O)[O-])cc1)C1CC1

28
C/C=C(/c1ccc([N+](=O)[O-])cc1)C1CC1
C 1.796 0.836 -2.980
C 0.666 0.418 -2.097
C 0.737 0.169 -0.780
C -0.461 -0.293 -0.041
C -0.325 -1.183 1.030
C -1.432 -1.656 1.718
C -2.688 -1.214 1.336
N -3.864 -1.696 2.066
O -3.677 -2.462 3.001
O -4.962 -1.302 1.699
C -2.866 -0.318 0.293
C -1.748 0.140 -0.387
C 2.017 0.273 -0.012
C 2.039 1.022 1.292
C 2.731 1.594 0.090
H 1.919 0.121 -3.794
H 2.735 0.907 -2.439
H 1.586 1.804 -3.441
H -0.289 0.275 -2.590
H 0.660 -1.513 1.324
H -1.336 -2.348 2.539
H -3.860 0.017 0.041
H -1.873 0.862 -1.180
H 2.658 -0.600 -0.060
H 1.115 1.489 1.602
H 2.643 0.631 2.096
H 3.811 1.588 0.070
H 2.268 2.439 -0.396

Bonds of each atom but hydrogen, with their lengths:
C1: C2 1.494, H16 1.090, H17 1.086, H18 1.093
C2: C1 1.494, C3 1.342, H19 1.084
C3: C2 1.342, C4 1.481, C13 1.496
C4: C3 1.481, C5 1.399, C12 1.401
C5: C4 1.399, C6 1.387, H20 1.080
C6: C5 1.387, C7 1.385, H21 1.078
C7: C6 1.385, N8 1.466, C11 1.386
N8: C7 1.466, O9 1.223, O10 1.223
O9: N8 1.223
O10: N8 1.223
C11: C7 1.386, C12 1.386, H22 1.079
C12: C4 1.401, C11 1.386, H23 1.080
C13: C3 1.496, C14 1.504, C15 1.505, H24 1.084
C14: C13 1.504, C15 1.500, H25 1.081, H26 1.079
C15: C13 1.505, C14 1.500, H27 1.080, H28 1.079

CC(=O)c1ccc([C@@H]2CO2)o1

19
CC(=O)c1ccc([C@@H]2CO2)o1
C -2.097 -0.226 -2.356
C -1.351 -1.381 -1.746
O -1.438 -2.518 -2.167
C -0.488 -1.092 -0.597
C 0.312 -1.891 0.163
C 0.911 -1.050 1.142
C 0.431 0.201 0.904
C 0.674 1.499 1.551
C 2.025 2.070 1.613
O 1.436 1.434 2.749
O -0.424 0.200 -0.145
H -2.751 0.231 -1.614
H -2.679 -0.586 -3.198
H -1.397 0.542 -2.684
H 0.440 -2.950 0.022
H 1.593 -1.320 1.929
H -0.174 2.173 1.576
H 2.837 1.522 1.155
H 2.142 3.142 1.700

Bonds of each atom but hydrogen, with their lengths:
C1: C2 1.504, H12 1.090, H13 1.085, H14 1.090
C2: C1 1.504, O3 1.216, C4 1.466
O3: C2 1.216
C4: C2 1.466, C5 1.362, O11 1.370
C5: C4 1.362, C6 1.423, H15 1.076
C6: C5 1.423, C7 1.361, H16 1.076
C7: C6 1.361, C8 1.471, O11 1.353
C8: C7 1.471, C9 1.468, O10 1.421, H17 1.084
C9: C8 1.468, O10 1.429, H18 1.081, H19 1.082
O10: C8 1.421, C9 1.429
O11: C4 1.370, C7 1.353

CC/C=C/C=C/C=C/B(O)O

24
CC/C=C/C=C/C=C/B(O)O
C 2.355 4.263 0.802
C 2.571 3.122 -0.190
C 1.336 2.301 -0.377
C 1.236 0.993 -0.091
C 0.024 0.224 -0.266
C -0.083 -1.090 0.018
C -1.301 -1.846 -0.169
C -1.434 -3.158 0.105
B -2.759 -3.929 -0.117
O -2.783 -5.262 0.194
O -3.840 -3.246 -0.610
H 2.091 3.875 1.784
H 3.253 4.870 0.904
H 1.545 4.914 0.472
H 2.876 3.541 -1.152
H 3.385 2.480 0.150
H 0.459 2.819 -0.753
H 2.105 0.465 0.291
H -0.844 0.749 -0.652
H 0.780 -1.622 0.405
H -2.155 -1.301 -0.560
H -0.571 -3.689 0.496
H -3.619 -5.701 0.042
H -4.631 -3.771 -0.728

Bonds of each atom but hydrogen, with their lengths:
C1: C2 1.527, H12 1.088, H13 1.089, H14 1.090
C2: C1 1.527, C3 1.495, H15 1.093, H16 1.091
C3: C2 1.495, C4 1.343, H17 1.086
C4: C3 1.343, C5 1.446, H18 1.086
C5: C4 1.446, C6 1.349, H19 1.085
C6: C5 1.349, C7 1.446, H20 1.085
C7: C6 1.446, C8 1.347, H21 1.086
C8: C7 1.347, B9 1.549, H22 1.086
B9: C8 1.549, O10 1.369, O11 1.370
O10: B9 1.369, H23 0.956
O11: B9 1.370, H24 0.957

C[S@@](=O)/C=C\C[C@H]1CO1

19
C[S@@](=O)/C=C\C[C@H]1CO1
C 2.487 0.542 -0.125
S 1.695 -0.382 1.196
O 2.508 -0.159 2.417
C 0.290 0.693 1.355
C -0.964 0.326 1.085
C -1.377 -0.989 0.501
C -1.431 -0.993 -1.008
C -1.451 0.225 -1.815
O -0.255 -0.553 -1.686
H 3.457 0.076 -0.282
H 1.868 0.468 -1.017
H 2.614 1.573 0.199
H 0.537 1.656 1.788
H -1.751 1.049 1.273
H -2.365 -1.263 0.874
H -0.684 -1.774 0.808
H -1.867 -1.887 -1.442
H -1.414 1.188 -1.322
H -1.898 0.206 -2.801

Bonds of each atom but hydrogen, with their lengths:
C1: S2 1.796, H10 1.088, H11 1.088, H12 1.088
S2: C1 1.796, O3 1.484, C4 1.776
O3: S2 1.484
C4: S2 1.776, C5 1.334, H13 1.084
C5: C4 1.334, C6 1.497, H14 1.085
C6: C5 1.497, C7 1.510, H15 1.091, H16 1.091
C7: C6 1.510, C8 1.461, O9 1.427, H17 1.085
C8: C7 1.461, O9 1.433, H18 1.082, H19 1.083
O9: C7 1.427, C8 1.433

O=C(O)C[C@@H]1C[C@H]1Oc1ccccc1

26
O=C(O)C[C@@H]1C[C@H]1Oc1ccccc1
O -0.765 3.543 2.046
C -1.679 2.914 1.586
O -2.969 3.171 1.893
C -1.566 1.752 0.635
C -0.164 1.540 0.149
C 0.343 2.309 -1.047
C 0.065 0.850 -1.161
O 1.191 0.037 -1.298
C 1.088 -1.234 -0.804
C 2.220 -2.034 -0.954
C 2.209 -3.337 -0.487
C 1.074 -3.858 0.132
C -0.048 -3.055 0.276
C -0.051 -1.741 -0.188
H -2.957 3.907 2.517
H -1.946 0.873 1.160
H -2.251 1.931 -0.196
H 0.574 1.332 0.910
H 1.381 2.601 -1.040
H -0.333 2.992 -1.539
H -0.795 0.523 -1.734
H 3.091 -1.614 -1.437
H 3.091 -3.952 -0.606
H 1.068 -4.875 0.496
H -0.935 -3.447 0.755
H -0.932 -1.128 -0.064

Bonds of each atom but hydrogen, with their lengths:
O1: C2 1.201
C2: O1 1.201, O3 1.351, C4 1.506
O3: C2 1.351, H15 0.965
C4: C2 1.506, C5 1.499, H16 1.092, H17 1.092
C5: C4 1.499, C6 1.510, C7 1.498, H18 1.080
C6: C5 1.510, C7 1.490, H19 1.078, H20 1.080
C7: C5 1.498, C6 1.490, O8 1.396, H21 1.084
O8: C7 1.396, C9 1.368
C9: O8 1.368, C10 1.394, C14 1.391
C10: C9 1.394, C11 1.384, H22 1.081
C11: C10 1.384, C12 1.394, H23 1.082
C12: C11 1.394, C13 1.387, H24 1.080
C13: C12 1.387, C14 1.394, H25 1.082
C14: C9 1.391, C13 1.394, H26 1.080

O=C[C@@H]1C[C@H]1C1CCC1

21
O=C[C@@H]1C[C@H]1C1CCC1
O -3.934 0.137 -1.000
C -3.108 -0.143 -0.165
C -1.786 -0.725 -0.446
C -1.197 -1.650 0.602
C -0.633 -0.285 0.437
C 0.707 -0.076 -0.191
C 1.948 0.059 0.724
C 2.494 1.118 -0.258
C 1.051 1.314 -0.773
H -3.309 0.038 0.911
H -1.576 -0.926 -1.486
H -0.624 -2.486 0.230
H -1.805 -1.857 1.472
H -0.893 0.433 1.208
H 0.886 -0.848 -0.944
H 2.543 -0.830 0.914
H 1.670 0.515 1.675
H 3.125 0.660 -1.019
H 3.009 1.981 0.158
H 0.538 2.097 -0.213
H 0.895 1.476 -1.837

Bonds of each atom but hydrogen, with their lengths:
O1: C2 1.207
C2: O1 1.207, C3 1.472, H10 1.109
C3: C2 1.472, C4 1.517, C5 1.517, H11 1.080
C4: C3 1.517, C5 1.486, H12 1.080, H13 1.081
C5: C3 1.517, C4 1.486, C6 1.495, H14 1.085
C6: C5 1.495, C7 1.548, C9 1.546, H15 1.093
C7: C6 1.548, C8 1.544, H16 1.086, H17 1.091
C8: C7 1.544, C9 1.545, H18 1.090, H19 1.088
C9: C6 1.546, C8 1.545, H20 1.091, H21 1.088

FC(F)[C@@H]1C[C@@H]1/C=C\Br

16
FC(F)[C@@H]1C[C@@H]1/C=C\Br
F 1.580 1.209 -2.461
C 1.328 0.738 -1.209
F 1.192 1.827 -0.403
C 0.085 -0.089 -1.234
C -1.244 0.507 -0.901
C -0.632 -0.509 0.034
C -0.164 -0.094 1.365
C -0.043 -0.879 2.432
Br -0.426 -2.727 2.429
H 2.211 0.194 -0.877
H 0.117 -0.836 -2.014
H -2.096 0.207 -1.490
H -1.246 1.532 -0.564
H -1.045 -1.506 -0.006
H 0.098 0.947 1.507
H 0.285 -0.523 3.394

Bonds of each atom but hydrogen, with their lengths:
F1: C2 1.361
C2: F1 1.361, F3 1.362, C4 1.493, H10 1.089
F3: C2 1.362
C4: C2 1.493, C5 1.494, C6 1.516, H11 1.080
C5: C4 1.494, C6 1.510, H12 1.078, H13 1.079
C6: C4 1.516, C5 1.510, C7 1.471, H14 1.080
C7: C6 1.471, C8 1.330, H15 1.083
C8: C7 1.330, Br9 1.887, H16 1.077
Br9: C8 1.887